Conformers, computed (gas phase, atoms numbered as in the SMILES, hydrogens last, ±0.004 eV)

CS(=O)(=O)[C@H]1CCC=C[C@H]1[N+](=O)[O-]

conformer,shape,energy above the lowest (eV)
1,C1-S2-C5-C6 -35°; C9-C10-N11-O12 -82°,0.000
2,C1-S2-C5-C6 -178°; C9-C10-N11-O12 -129°,0.060
3,C1-S2-C5-C6 129°; C9-C10-N11-O12 -20°,0.077
4,C1-S2-C5-C6 -82°; C9-C10-N11-O12 -157°,0.150

CS(=O)(=O)[C@H]1CCC=C[C@H]1c1ccc(C#N)cc1

conformer,shape,energy above the lowest (eV)
1,C1-S2-C5-C6 -50°; C9-C10-C11-C12 -138°,0.000
2,C1-S2-C5-C6 72°; C9-C10-C11-C12 -140°,0.060
3,C1-S2-C5-C6 154°; C9-C10-C11-C12 32°,0.100
4,C1-S2-C5-C6 176°; C9-C10-C11-C12 51°,0.161
5,C1-S2-C5-C6 44°; C9-C10-C11-C12 34°,0.211

CS(=O)(=O)[C@H]1CCC=C[C@H]1c1ccc(Cl)cc1

conformer,shape,energy above the lowest (eV)
1,C1-S2-C5-C6 -51°; C9-C10-C11-C12 -138°,0.000
2,C1-S2-C5-C6 73°; C9-C10-C11-C12 38°,0.088
3,C1-S2-C5-C6 154°; C9-C10-C11-C12 -150°,0.103